Computed geometry (isolated molecules, Å, at the energy minimum)

28
C12H15N
H 1.47 1.71 0.87
H -0.60 2.75 0.23
H -0.09 -1.95 1.49
H 1.40 -1.07 -3.14
C -2.34 1.65 -0.33
C 1.46 1.07 1.76
H -0.27 1.15 -0.41
C -0.95 1.71 0.23
H -1.85 1.01 2.12
H -1.33 -2.92 -0.41
C -0.89 1.18 1.64
H 2.08 1.54 2.52
H -0.59 -2.49 -2.74
H -3.70 0.87 -1.73
H 2.02 -0.93 2.29
C -0.46 -2.31 -0.60
C 0.24 -1.76 0.47
C 1.07 -1.26 -2.13
H -1.95 0.28 -1.88
C 1.36 -0.95 0.26
C 2.07 -0.29 1.41
N 0.14 0.89 2.33
H 2.63 -0.10 -1.24
C -0.05 -2.06 -1.90
C 1.76 -0.72 -1.06
H 3.12 -0.15 1.15
H -3.09 2.25 0.17
C -2.68 0.89 -1.37

Structure: C=CC/C=N\CCc1ccccc1

19
C6H9NO2S
C 1.16 0.13 -0.02
C 0.55 1.18 0.85
H 1.01 1.40 1.80
O 1.41 -1.48 2.05
H -1.90 2.22 -1.03
H -1.22 -1.69 -0.27
N -1.21 1.56 -0.72
H -1.04 2.55 1.11
O 1.47 -2.48 -0.23
C -0.52 0.85 -1.69
H -0.94 0.88 -2.68
C 0.61 0.18 -1.42
H 2.25 0.18 -0.02
C -0.83 -1.74 0.74
H -0.99 -2.72 1.17
H -1.26 -0.97 1.37
C -0.57 1.81 0.49
S 0.92 -1.52 0.70
H 1.11 -0.36 -2.20

Structure: CS(=O)(=O)C1C=CNC=C1

30
C11H13F3O3
C 1.16 0.60 2.09
F -0.19 -4.45 -2.14
C 0.64 2.56 3.39
H 2.69 0.36 -2.05
C -0.76 -3.30 -2.46
F -2.08 -3.48 -2.48
H -0.60 1.73 -0.42
C -0.67 2.50 2.94
H -2.01 -1.10 -1.60
C 1.64 0.15 -2.18
C -0.28 -0.13 -0.79
F -0.39 -2.99 -3.71
O -0.83 1.11 -1.12
O 1.12 -0.13 -0.89
H 2.58 1.64 3.31
O -0.37 -2.38 -1.58
H -0.75 -0.74 -2.80
H -2.09 1.44 1.73
H 1.15 1.02 -2.62
C 1.56 1.60 2.96
H -0.08 -1.47 0.86
C -1.07 1.49 2.07
H 1.53 -0.71 -2.85
H -1.66 -0.69 0.74
H 0.95 3.35 4.07
C -0.16 0.53 1.63
C -0.94 -1.08 -1.78
H 1.88 -0.14 1.75
C -0.58 -0.53 0.66
H -1.39 3.24 3.27

Structure: CO[C@@](O)(COC(F)(F)F)Cc1ccccc1

13
C3H4FN3O2
C 0.13 0.68 0.85
C -0.35 -1.10 -1.55
N 0.54 1.72 0.20
C 0.55 -0.72 0.58
H -1.20 -1.57 -2.02
H 1.52 -0.73 0.09
H -0.31 -0.03 -1.73
F 0.80 -1.63 -2.10
H 0.61 -1.27 1.52
N -0.95 2.27 1.77
O -0.12 2.76 0.75
O -0.42 -1.41 -0.20
N -0.79 1.03 1.83

Structure: FCOCc1nnon1

48
C16H28ClNOS
H -0.55 -0.62 -5.56
C 0.52 -0.57 -2.91
H -1.94 -1.14 1.85
C 0.70 -0.17 -1.45
H 3.40 1.07 2.73
C -0.92 -0.45 -3.43
H 0.63 0.92 -1.39
C -1.16 3.14 2.28
H -0.62 -2.31 1.74
H 0.51 -2.55 -2.44
H 1.85 1.73 1.12
C -1.92 -1.05 -2.45
H 2.09 0.56 5.45
C -0.35 -0.79 -0.51
H 1.16 0.06 -3.52
H 1.70 -0.45 -1.12
H 2.80 -0.69 4.42
H -1.61 3.64 1.43
Cl -3.01 1.32 1.58
H -0.39 1.66 0.26
H -1.80 -1.72 -4.99
C 2.63 1.24 3.49
H -2.93 -0.87 -2.81
H 2.65 2.30 3.77
N 0.90 -1.96 -3.17
O 1.36 0.93 2.94
C 0.26 -2.32 -4.45
H -0.57 -1.04 2.96
S 0.64 3.44 2.28
C 2.85 0.36 4.70
H -1.26 1.15 3.12
H 0.97 -0.60 1.12
H -1.92 0.58 -1.05
C -0.86 -1.26 1.93
H 3.83 0.56 5.13
H -1.61 3.52 3.20
H -1.80 -2.14 -2.42
C -1.34 1.64 2.15
C -0.25 1.14 1.21
C -0.09 -0.38 0.95
H -0.13 -3.33 -4.40
C -0.84 -1.26 -4.73
C -1.75 -0.50 -1.04
C 1.03 1.71 1.83
H -0.22 -1.88 -0.53
H -2.50 -0.92 -0.37
H 1.01 -2.30 -5.24
H -1.18 0.59 -3.62

Structure: CCO[C@@H]1SC[C@@H](Cl)[C@@H]1[C@@H](C)[C@H]1CC[C@@H]2CCN[C@@H]2C1

48
C16H28ClNOS
H -3.69 2.93 0.66
H 0.97 -1.77 -1.76
H -0.84 -0.77 1.10
C 2.32 1.13 0.91
C 1.46 0.81 2.15
C 0.66 0.02 -2.88
H 0.10 0.76 -0.36
O -2.24 0.30 -0.75
C 0.63 -0.19 -0.36
H -4.17 1.01 -0.87
C 0.21 -0.98 0.89
H -2.92 2.07 -1.55
H 2.04 2.13 0.54
C 2.13 0.13 -0.23
H 2.54 0.55 -1.14
H 0.56 1.43 2.14
H 0.37 -0.43 -3.83
H 2.69 -0.78 -0.00
H -2.85 -3.57 -2.58
H 1.87 1.83 4.07
H 1.97 -1.25 2.13
H 1.73 0.23 -2.94
C 2.36 1.18 3.35
N 3.68 1.12 1.44
H -1.99 2.44 0.74
C 3.59 1.84 2.71
H 4.34 1.56 0.81
H 0.30 -2.05 0.69
S -3.77 -1.37 -2.21
C -3.15 1.39 -0.72
C -3.00 -2.95 -1.71
C 0.32 -0.89 -1.70
C -1.66 -2.57 -1.09
H 4.49 1.71 3.30
H -2.16 0.30 -2.80
C -1.11 -1.43 -1.95
C -2.24 -0.40 -1.96
C -3.01 2.08 0.61
C 1.05 -0.65 2.12
H -3.24 1.40 1.42
H -1.79 -2.26 -0.06
H 2.66 0.27 3.87
H 3.41 2.91 2.58
H 0.51 -0.91 3.03
Cl -0.58 -3.99 -1.08
H -3.64 -3.47 -1.00
H -1.08 -1.83 -2.97
H 0.15 0.98 -2.79

Structure: CCO[C@@H]1SC[C@@H](Cl)[C@@H]1[C@@H](C)[C@H]1CC[C@H]2CCN[C@H]2C1